Electron affinities of radicals, computed (isolated molecules, 298.15 K, from a machine-learned potential, ±2 kJ/mol)

radical: anion, electron affinity (kJ/mol)
CC(C[O])c1cccs1: CC(C[O-])c1cccs1, 217.7
CC(C)(C)C[N]C(=O)OCC=O: CC(C)(C)C[N-]C(=O)OCC=O, 298.0
CC(C)(C)CNC(=O)O[CH]C=O: CC(C)(C)CNC(=O)O[CH-]C=O, 174.6
[CH2]C(=O)OCC(=O)OC(C)=O: [CH2-]C(=O)OCC(=O)OC(C)=O, 236.7
CC(=O)O[CH]C(=O)OC(C)=O: CC(=O)O[CH-]C(=O)OC(C)=O, 229.1
[CH2]C(=O)OC(=O)COC(C)=O: [CH2-]C(=O)OC(=O)COC(C)=O, 259.0